One bond to hydrogen stretched or pressed: calculated positions (Å) and forces (eV/Å, ±0.009); atoms in the order of the SMILES, hydrogens last

molecule,bond,relaxed length (Å),length (Å),"force on H, away from its neighbour (eV/Å)",energy above the relaxed shape (eV)
CC(C)/C=C/c1cccc(CF)c1,C1–H14,1.092,1.004,3.713,0.150
C=CCC(=O)OC(=O)CCCl,C3–H15,1.087,1.001,3.801,0.153
CSCc1cccc(C(C)=O)c1,C3–H17,1.090,0.959,6.332,0.363
N=C/C=C/c1ccccc1,C10–H19,1.081,0.996,3.868,0.154

CC(C)/C=C/c1cccc(CF)c1

{"atoms": ["C", "C", "C", "C", "C", "C", "C", "C", "C", "C", "C", "F", "C", "H", "H", "H", "H", "H", "H", "H", "H", "H", "H", "H", "H", "H", "H", "H"],
 "positions": [[1.347, -3.027, 1.81], [1.786, -1.565, 1.728], [3.254, -1.473, 1.319], [0.923, -0.816, 0.76], [0.139, 0.216, 1.088], [-0.725, 0.986, 0.186], [-1.349, 2.137, 0.668], [-2.167, 2.904, -0.156], [-2.374, 2.527, -1.473], [-1.764, 1.372, -1.969], [-2.025, 0.976, -3.394], [-1.288, -0.14, -3.75], [-0.949, 0.612, -1.147], [1.416, -3.464, 0.909], [0.314, -3.11, 2.145], [1.981, -3.583, 2.501], [1.665, -1.108, 2.714], [3.403, -1.917, 0.333], [3.588, -0.438, 1.277], [3.886, -2.012, 2.026], [0.964, -1.162, -0.27], [0.134, 0.545, 2.124], [-1.189, 2.432, 1.697], [-2.64, 3.795, 0.233], [-3.012, 3.123, -2.115], [-3.077, 0.731, -3.541], [-1.751, 1.781, -4.076], [-0.492, -0.279, -1.549]],
 "forces": [[-0.265, 1.474, 3.156], [-0.024, 0.035, 0.083], [0.007, -0.023, 0.002], [-0.002, -0.002, 0.01], [-0.003, 0.014, 0.013], [0.015, -0.003, -0.027], [-0.004, -0.016, 0.002], [-0.01, 0.006, -0.005], [0.001, -0.01, 0.011], [0.001, 0.015, 0.004], [0.01, -0.018, 0.005], [-0.003, 0.005, -0.002], [-0.025, 0.04, 0.027], [0.27, -1.599, -3.34], [0.014, 0.038, 0.065], [-0.015, 0.041, 0.06], [0.012, 0.018, -0.009], [0.004, 0.006, -0.002], [0.0, 0.003, -0.001], [-0.003, 0.008, -0.008], [-0.004, -0.004, -0.018], [0.003, -0.003, -0.003], [0.002, 0.005, -0.002], [0.005, -0.008, -0.004], [0.005, -0.003, -0.001], [-0.004, 0.0, -0.003], [0.001, 0.008, -0.006], [0.009, -0.024, -0.006]]}

C=CCC(=O)OC(=O)CCCl

{"atoms": ["C", "C", "C", "C", "O", "O", "C", "O", "C", "C", "Cl", "H", "H", "H", "H", "H", "H", "H", "H", "H"],
 "positions": [[-1.429, 0.017, 1.825], [-1.757, 0.936, 0.92], [-2.19, 0.605, -0.478], [-1.243, 1.14, -1.523], [-1.545, 1.763, -2.491], [0.126, 0.973, -1.252], [0.605, -0.241, -0.874], [-0.014, -1.264, -0.951], [2.043, -0.116, -0.446], [2.552, -1.363, 0.237], [1.886, -1.507, 1.888], [-1.447, -1.038, 1.588], [-1.125, 0.299, 2.823], [-1.716, 1.987, 1.18], [-2.247, -0.387, -0.595], [-3.16, 1.043, -0.711], [2.624, 0.066, -1.354], [2.155, 0.763, 0.186], [2.253, -2.255, -0.301], [3.632, -1.334, 0.34]],
 "forces": [[0.0, 0.021, -0.008], [0.003, 0.063, 0.022], [0.194, 3.569, 0.409], [-0.002, 0.099, -0.033], [0.021, -0.024, 0.023], [-0.005, -0.015, -0.007], [0.031, 0.004, 0.013], [-0.04, 0.027, -0.004], [-0.012, 0.006, -0.012], [0.023, 0.02, 0.016], [0.001, -0.002, -0.01], [0.002, -0.009, -0.003], [-0.006, -0.009, -0.017], [0.0, 0.0, 0.009], [-0.222, -3.772, -0.412], [0.036, 0.044, 0.015], [-0.001, 0.0, 0.002], [0.002, -0.005, 0.004], [-0.006, -0.017, -0.008], [-0.021, -0.002, 0.002]]}

CSCc1cccc(C(C)=O)c1

{"atoms": ["C", "S", "C", "C", "C", "C", "C", "C", "C", "C", "O", "C", "H", "H", "H", "H", "H", "H", "H", "H", "H", "H", "H", "H"],
 "positions": [[0.027, -2.427, -2.342], [-0.809, -1.201, -3.359], [-1.718, -0.318, -2.063], [-0.822, 0.343, -1.058], [-0.084, 1.479, -1.405], [0.754, 2.085, -0.481], [0.877, 1.56, 0.803], [0.155, 0.423, 1.159], [0.252, -0.19, 2.518], [1.112, 0.486, 3.556], [-0.353, -1.211, 2.779], [-0.693, -0.175, 0.222], [0.62, -3.042, -3.015], [0.686, -1.95, -1.619], [-0.695, -3.057, -1.826], [-2.315, 0.42, -2.598], [-2.318, -0.929, -1.631], [-0.165, 1.879, -2.407], [1.315, 2.966, -0.758], [1.533, 2.039, 1.515], [1.05, -0.079, 4.481], [0.773, 1.508, 3.725], [2.149, 0.531, 3.225], [-1.247, -1.054, 0.523]],
 "forces": [[0.008, -0.001, 0.015], [0.037, 0.008, -0.076], [3.759, 3.95, -2.693], [0.049, 0.091, -0.069], [0.024, -0.003, 0.037], [0.021, 0.018, -0.007], [-0.018, -0.014, -0.002], [-0.014, 0.001, -0.002], [0.019, 0.015, 0.009], [-0.013, -0.012, 0.024], [-0.018, -0.027, 0.01], [0.007, 0.012, -0.024], [-0.013, 0.005, 0.011], [-0.005, -0.009, -0.007], [0.015, -0.011, 0.0], [0.069, 0.056, -0.033], [-3.929, -4.084, 2.826], [-0.006, -0.002, -0.003], [0.0, 0.002, -0.001], [0.003, 0.0, -0.001], [-0.002, 0.01, -0.019], [0.005, 0.005, 0.002], [0.011, 0.002, -0.012], [-0.007, -0.015, 0.013]]}

N=C/C=C/c1ccccc1

{"atoms": ["N", "C", "C", "C", "C", "C", "C", "C", "C", "C", "H", "H", "H", "H", "H", "H", "H", "H", "H"],
 "positions": [[3.054, -2.251, -2.463], [2.165, -1.342, -2.324], [1.405, -1.043, -1.117], [0.492, -0.058, -1.09], [-0.338, 0.348, 0.044], [-0.298, -0.298, 1.286], [-1.108, 0.128, 2.328], [-1.971, 1.208, 2.154], [-2.021, 1.856, 0.926], [-1.21, 1.428, -0.118], [3.17, -2.764, -1.589], [1.947, -0.721, -3.192], [1.61, -1.651, -0.244], [0.343, 0.513, -2.002], [0.364, -1.137, 1.439], [-1.067, -0.381, 3.281], [-2.6, 1.536, 2.969], [-2.688, 2.693, 0.781], [-1.246, 1.894, -0.997]],
 "forces": [[-0.02, 0.025, -0.034], [0.02, -0.007, 0.003], [-0.003, -0.009, 0.001], [-0.022, 0.028, 0.009], [0.014, -0.049, 0.074], [-0.01, 0.008, -0.003], [0.01, -0.007, 0.015], [-0.018, 0.011, -0.004], [0.024, -0.059, 0.082], [0.129, -1.73, 3.263], [0.004, -0.013, 0.034], [0.003, -0.003, -0.001], [-0.003, 0.003, -0.004], [0.006, -0.005, -0.007], [0.009, -0.017, 0.007], [0.003, 0.004, -0.015], [0.001, -0.002, 0.003], [-0.007, 0.011, -0.009], [-0.142, 1.809, -3.416]]}